Tautomeric equilibria (computed, gas phase, 298.15 K, ±0.02 eV)

{"tautomer_a": "CC(=O)c1ccnc([N+](=O)[O-])n1", "tautomer_b": "C=C(O)c1ccnc([N+](=O)[O-])n1", "delta_h_a_to_b_ev": 0.312, "delta_g_a_to_b_ev": 0.347}